**Calculated bond strengths of O=C(c1ccnnn1)C1COCN1 (isolated molecules, 298.15 K, ±0.6 kcal/mol)**

{"bond": "C-C", "radicals_formed": "O=[C]C1COCN1 + [c]1ccnnn1", "bond_dissociation_enthalpy_kcal_per_mol": 94.6}
{"bond": "C-C", "radicals_formed": "O=[C]c1ccnnn1 + [CH]1COCN1", "bond_dissociation_enthalpy_kcal_per_mol": 86.2}
{"bond": "C-H", "radicals_formed": "O=C(c1[c]cnnn1)C1COCN1 + hydrogen atom ([H])", "bond_dissociation_enthalpy_kcal_per_mol": 114.1}
{"bond": "C-H", "radicals_formed": "O=C(c1c[c]nnn1)C1COCN1 + hydrogen atom ([H])", "bond_dissociation_enthalpy_kcal_per_mol": 108.3}
{"bond": "C-H", "radicals_formed": "O=C([C]1COCN1)c1ccnnn1 + hydrogen atom ([H])", "bond_dissociation_enthalpy_kcal_per_mol": 72.1}
{"bond": "C-H", "radicals_formed": "O=C(c1ccnnn1)C1[CH]OCN1 + hydrogen atom ([H])", "bond_dissociation_enthalpy_kcal_per_mol": 94.1}
{"bond": "C-H", "radicals_formed": "O=C(c1ccnnn1)C1CO[CH]N1 + hydrogen atom ([H])", "bond_dissociation_enthalpy_kcal_per_mol": 95.1}
{"bond": "N-H", "radicals_formed": "O=C(c1ccnnn1)C1COC[N]1 + hydrogen atom ([H])", "bond_dissociation_enthalpy_kcal_per_mol": 96.3}